Geometry, calculated (gas phase, Å, at the energy minimum)

46
C15H24BrNO4Si
H -5.56 5.79 0.55
C 0.39 0.26 -1.37
H -0.43 -3.19 2.16
H -4.76 6.37 2.04
C -2.96 2.78 0.39
H -0.98 -2.39 0.69
C -1.56 1.17 -0.25
H 0.04 -3.83 0.59
H 0.79 -0.44 3.15
C 2.06 -1.52 -0.57
H 2.13 -3.62 -1.13
H 4.20 -1.75 -2.35
C 2.81 -2.77 -1.06
O -0.84 2.12 0.40
C 2.72 -2.69 2.17
H -5.84 4.94 2.08
H 3.66 -2.14 2.14
C 3.43 -2.53 -2.42
C -2.87 1.52 -0.30
C -5.11 5.50 1.49
O -5.28 3.22 0.22
C 0.99 -0.24 2.10
N -0.86 0.04 -0.63
H 2.57 -0.14 -2.92
O 2.45 -2.15 -3.37
C -4.19 3.56 0.60
Si 1.39 -1.84 1.17
H 3.89 -3.44 -2.81
C 1.82 -0.95 -2.99
H -1.47 -0.60 -1.11
C -1.70 3.10 0.78
H 0.32 -1.84 -1.80
H 2.90 -3.71 1.82
C -0.14 -2.91 1.15
Br 2.52 0.97 2.08
H 0.16 0.32 1.68
H 2.81 -0.72 -0.45
C 1.08 -1.07 -1.66
H 1.13 -0.70 -3.79
H 0.18 0.79 -2.31
H 1.03 0.91 -0.78
H 3.60 -3.04 -0.36
O -3.95 4.70 1.26
H 2.41 -2.75 3.22
H -3.68 0.98 -0.76
H -1.28 3.94 1.30

Structure: COC(=O)c1coc(NC[C@H]2COCC[C@@H]2[Si](C)(C)CBr)c1